## Bond dissociation enthalpies (computed, gas phase, 298.15 K, some bonds left out, machine-learned potential, ±0.5 kcal/mol)

### CC(C)N1CCC(N)C1

bond,radicals formed,bond dissociation enthalpy (kcal/mol)
C-C,[CH3] + C[CH]N1CCC(N)C1,82.4
C-N,C[CH]C + NC1CC[N]C1,77.3
C-N,CC(C)N1C[CH]CC1 + [NH2],84.7
C-H,[CH2]C(C)N1CCC(N)C1 + [H],102.1
C-H,C[C](C)N1CCC(N)C1 + [H],91.7
C-H,CC(C)N1[CH]CC(N)C1 + [H],91.5
C-H,CC(C)N1C[CH]C(N)C1 + [H],98.2
C-H,CC(C)N1CC[C](N)C1 + [H],91.6
N-H,CC(C)N1CCC([NH])C1 + [H],99.8
C-H,CC(C)N1[CH]C(N)CC1 + [H],91.0

### CC(C)N1CCC(S)C1

bond,radicals formed,bond dissociation enthalpy (kcal/mol)
C-C,[CH3] + C[CH]N1CCC(S)C1,82.4
C-N,C[CH]C + SC1CC[N]C1,77.6
C-S,CC(C)N1C[CH]CC1 + [SH],72.5
C-H,[CH2]C(C)N1CCC(S)C1 + [H],101.9
C-H,C[C](C)N1CCC(S)C1 + [H],91.3
C-H,CC(C)N1[CH]CC(S)C1 + [H],91.1
C-H,CC(C)N1C[CH]C(S)C1 + [H],95.8
C-H,CC(C)N1CC[C](S)C1 + [H],92.2
S-H,CC(C)N1CCC([S])C1 + [H],87.7
C-H,CC(C)N1[CH]C(S)CC1 + [H],89.6

### CC(C)N1CCCC1

bond,radicals formed,bond dissociation enthalpy (kcal/mol)
C-C,[CH3] + C[CH]N1CCCC1,82.2
C-N,C[CH]C + C1CC[N]C1,76.9
C-H,[CH2]C(C)N1CCCC1 + [H],101.8
C-H,C[C](C)N1CCCC1 + [H],91.9
C-H,CC(C)N1[CH]CCC1 + [H],90.9
C-H,CC(C)N1C[CH]CC1 + [H],97.3

### CC1CCN(Br)C1

bond,radicals formed,bond dissociation enthalpy (kcal/mol)
C-C,[CH3] + BrN1C[CH]CC1,87.6
Br-N,CC1CC[N]C1 + [Br],45.1
C-H,[CH2]C1CCN(Br)C1 + [H],101.6
C-H,C[C]1CCN(Br)C1 + [H],95.9
C-H,CC1[CH]CN(Br)C1 + [H],98.0